## Reaction enthalpies from bond strengths, computed (isolated molecules, 298.15 K, bond dissociation enthalpies in kJ/mol, machine-learned potential, ±3 kJ/mol)

CN(C)C=CCc1ccc([N+](=O)[O-])cc1 + C -> CC=CN(C)C + Cc1ccc([N+](=O)[O-])cc1: ΔH 14.4 kJ/mol
  broken: C-C in CN(C)C=CCc1ccc([N+](=O)[O-])cc1 374.2, C-H in C 438.0
  formed: C-C in CC=CN(C)C 424.2, C-H in Cc1ccc([N+](=O)[O-])cc1 373.6